**Computed bonds broken and formed (gas phase, 298.15 K, bond dissociation enthalpies in kcal/mol, from a machine-learned potential, ±0.5 kcal/mol)**

COC(=O)OCN(C)C + O → CN(C)COC(=O)OCO + [H][H]
Broken: C-H in COC(=O)OCN(C)C 99.3, O-H in O 118.6
Formed: C-O in CN(C)COC(=O)OCO 101.0, H-H in [H][H] 104.1
ΔH = 217.9 - 205.1 = 12.8 kcal/mol

CC[Si](C)(C)C + Cl → CCl + C[Si](C)(C)C
Broken: C-C in CC[Si](C)(C)C 86.2, Cl-H in Cl 103.0
Formed: C-Cl in CCl 83.6, C-H in C[Si](C)(C)C 101.4
ΔH = 189.2 - 185.0 = 4.2 kcal/mol

Cc1ccc(C2C=CC=CC2=O)cc1 + ClCl → Cl + O=C1C=CC=CC1c1ccc(CCl)cc1
Broken: H-C in Cc1ccc(C2C=CC=CC2=O)cc1 89.4, Cl-Cl in ClCl 57.8
Formed: H-Cl in Cl 103.0, C-Cl in O=C1C=CC=CC1c1ccc(CCl)cc1 71.6
ΔH = 147.2 - 174.6 = -27.4 kcal/mol

NCc1cc(C(F)(F)F)n[nH]1 + ClCl → NC(Cl)c1cc(C(F)(F)F)n[nH]1 + Cl
Broken: C-H in NCc1cc(C(F)(F)F)n[nH]1 83.9, Cl-Cl in ClCl 57.8
Formed: C-Cl in NC(Cl)c1cc(C(F)(F)F)n[nH]1 71.2, H-Cl in Cl 103.0
ΔH = 141.7 - 174.2 = -32.5 kcal/mol